## Calculated conformers (isolated molecules, atoms numbered as in the SMILES, hydrogens last, ±0.4 kJ/mol)

### COC(=O)N1C[C@@H]2CCNC[C@@H]2C[C@H]1C

conformer  shape                                                                     energy above the lowest (kJ/mol)
1          C1-O2-C3-O4 -2°; O2-C3-N5-C6 24°; C6 on C7 axial; C13 on C12 equatorial   0.0
2          C1-O2-C3-O4 -1°; O2-C3-N5-C6 26°; C6 on C7 axial; C13 on C12 equatorial   2.2
3          C1-O2-C3-O4 2°; O2-C3-N5-C6 -164°; C6 on C7 axial; C13 on C12 equatorial  2.5
4          C1-O2-C3-O4 0°; O2-C3-N5-C6 -22°; C6 on C7 equatorial; C13 on C12 axial   9.4

### COC(=O)N1C[C@@H]2CCNC[C@H]2C[C@H]1C

conformer  shape                                                                          energy above the lowest (kJ/mol)
1          C1-O2-C3-O4 -2°; O2-C3-N5-C6 25°; C6 on C7 equatorial; C13 on C12 equatorial   0.0
2          C1-O2-C3-O4 2°; O2-C3-N5-C6 -164°; C6 on C7 equatorial; C13 on C12 equatorial  2.5
3          C1-O2-C3-O4 0°; O2-C3-N5-C6 -31°; C6 on C7 equatorial; C13 on C12 equatorial   4.0
4          C1-O2-C3-O4 1°; O2-C3-N5-C6 -30°; C6 on C7 equatorial; C13 on C12 equatorial   6.8
5          C1-O2-C3-O4 -3°; O2-C3-N5-C6 156°; C6 on C7 equatorial; C13 on C12 equatorial  9.4